Bond strengths, computed (isolated molecules, 298.15 K, some bonds left out, machine-learned potential, ±1.9 kJ/mol)

FCOCCl

{"bond": "C-F", "radicals_formed": "fluorine atom ([F]) + [CH2]OCCl", "bond_dissociation_enthalpy_kj_per_mol": 487}
{"bond": "C-O", "radicals_formed": "[CH2]F + [O]CCl", "bond_dissociation_enthalpy_kj_per_mol": 388}
{"bond": "C-O", "radicals_formed": "[O]CF + [CH2]Cl", "bond_dissociation_enthalpy_kj_per_mol": 348}
{"bond": "C-Cl", "radicals_formed": "[CH2]OCF + chlorine atom ([Cl])", "bond_dissociation_enthalpy_kj_per_mol": 350}
{"bond": "C-H", "radicals_formed": "F[CH]OCCl + hydrogen atom ([H])", "bond_dissociation_enthalpy_kj_per_mol": 422}
{"bond": "C-H", "radicals_formed": "FCO[CH]Cl + hydrogen atom ([H])", "bond_dissociation_enthalpy_kj_per_mol": 411}

C#CCN=CCC(C)C

{"bond": "C-C", "radicals_formed": "[C]#C + [CH2]N=CCC(C)C", "bond_dissociation_enthalpy_kj_per_mol": 467}
{"bond": "C-N", "radicals_formed": "C#C[CH2] + CC(C)CC=[N]", "bond_dissociation_enthalpy_kj_per_mol": 257}
{"bond": "C-C", "radicals_formed": "[CH]=NCC#C + [CH2]C(C)C", "bond_dissociation_enthalpy_kj_per_mol": 382}
{"bond": "C-C", "radicals_formed": "C#CCN=C[CH2] + isopropyl radical (C[CH]C)", "bond_dissociation_enthalpy_kj_per_mol": 324}
{"bond": "C-C", "radicals_formed": "C#CCN=CC[CH]C + methyl radical ([CH3])", "bond_dissociation_enthalpy_kj_per_mol": 371}
{"bond": "C-H", "radicals_formed": "[C]#CCN=CCC(C)C + hydrogen atom ([H])", "bond_dissociation_enthalpy_kj_per_mol": 558}
{"bond": "C-H", "radicals_formed": "C#C[CH]N=CCC(C)C + hydrogen atom ([H])", "bond_dissociation_enthalpy_kj_per_mol": 334}
{"bond": "C-H", "radicals_formed": "C#CCN=[C]CC(C)C + hydrogen atom ([H])", "bond_dissociation_enthalpy_kj_per_mol": 406}
{"bond": "C-H", "radicals_formed": "C#CCN=C[CH]C(C)C + hydrogen atom ([H])", "bond_dissociation_enthalpy_kj_per_mol": 376}
{"bond": "C-H", "radicals_formed": "C#CCN=CC[C](C)C + hydrogen atom ([H])", "bond_dissociation_enthalpy_kj_per_mol": 405}
{"bond": "C-H", "radicals_formed": "C#CCN=CCC([CH2])C + hydrogen atom ([H])", "bond_dissociation_enthalpy_kj_per_mol": 426}

C=CCC(N)CO

{"bond": "C-C", "radicals_formed": "vinyl radical ([CH]=C) + [CH2]C(N)CO", "bond_dissociation_enthalpy_kj_per_mol": 420}
{"bond": "C-C", "radicals_formed": "allyl radical ([CH2]C=C) + N[CH]CO", "bond_dissociation_enthalpy_kj_per_mol": 291}
{"bond": "C-N", "radicals_formed": "C=CC[CH]CO + amino radical ([NH2])", "bond_dissociation_enthalpy_kj_per_mol": 371}
{"bond": "C-C", "radicals_formed": "C=CC[CH]N + [CH2]O", "bond_dissociation_enthalpy_kj_per_mol": 339}
{"bond": "C-O", "radicals_formed": "[CH2]C(N)CC=C + hydroxyl radical ([OH])", "bond_dissociation_enthalpy_kj_per_mol": 405}
{"bond": "C-H", "radicals_formed": "[CH]=CCC(N)CO + hydrogen atom ([H])", "bond_dissociation_enthalpy_kj_per_mol": 466}
{"bond": "C-H", "radicals_formed": "C=[C]CC(N)CO + hydrogen atom ([H])", "bond_dissociation_enthalpy_kj_per_mol": 447}
{"bond": "C-H", "radicals_formed": "C=C[CH]C(N)CO + hydrogen atom ([H])", "bond_dissociation_enthalpy_kj_per_mol": 359}
{"bond": "C-H", "radicals_formed": "C=CC[C](N)CO + hydrogen atom ([H])", "bond_dissociation_enthalpy_kj_per_mol": 388}
{"bond": "N-H", "radicals_formed": "C=CCC([NH])CO + hydrogen atom ([H])", "bond_dissociation_enthalpy_kj_per_mol": 424}
{"bond": "C-H", "radicals_formed": "C=CCC(N)[CH]O + hydrogen atom ([H])", "bond_dissociation_enthalpy_kj_per_mol": 390}
{"bond": "O-H", "radicals_formed": "C=CCC(N)C[O] + hydrogen atom ([H])", "bond_dissociation_enthalpy_kj_per_mol": 441}

N#Cc1nc(C=O)co1

{"bond": "C-C", "radicals_formed": "[C]#N + O=Cc1co[c]n1", "bond_dissociation_enthalpy_kj_per_mol": 554}
{"bond": "C-C", "radicals_formed": "N#Cc1n[c]co1 + formyl radical ([CH]=O)", "bond_dissociation_enthalpy_kj_per_mol": 434}
{"bond": "C-H", "radicals_formed": "N#Cc1nc([C]=O)co1 + hydrogen atom ([H])", "bond_dissociation_enthalpy_kj_per_mol": 388}
{"bond": "C-H", "radicals_formed": "N#Cc1nc(C=O)[c]o1 + hydrogen atom ([H])", "bond_dissociation_enthalpy_kj_per_mol": 515}

NC1=CC1C(F)(F)F

{"bond": "C-N", "radicals_formed": "amino radical ([NH2]) + FC(F)(F)C1[C]=C1", "bond_dissociation_enthalpy_kj_per_mol": 447}
{"bond": "C-C", "radicals_formed": "NC1=C[CH]1 + F[C](F)F", "bond_dissociation_enthalpy_kj_per_mol": 411}
{"bond": "C-F", "radicals_formed": "NC1=CC1[C](F)F + fluorine atom ([F])", "bond_dissociation_enthalpy_kj_per_mol": 531}
{"bond": "N-H", "radicals_formed": "[NH]C1=CC1C(F)(F)F + hydrogen atom ([H])", "bond_dissociation_enthalpy_kj_per_mol": 385}
{"bond": "C-H", "radicals_formed": "NC1=[C]C1C(F)(F)F + hydrogen atom ([H])", "bond_dissociation_enthalpy_kj_per_mol": 478}
{"bond": "C-H", "radicals_formed": "NC1=C[C]1C(F)(F)F + hydrogen atom ([H])", "bond_dissociation_enthalpy_kj_per_mol": 405}

CC#CC(C)C#N

{"bond": "C-C", "radicals_formed": "methyl radical ([CH3]) + [C]#CC(C)C#N", "bond_dissociation_enthalpy_kj_per_mol": 532}
{"bond": "C-C", "radicals_formed": "[C]#CC + C[CH]C#N", "bond_dissociation_enthalpy_kj_per_mol": 469}
{"bond": "C-C", "radicals_formed": "CC#C[CH]C#N + methyl radical ([CH3])", "bond_dissociation_enthalpy_kj_per_mol": 302}
{"bond": "C-C", "radicals_formed": "CC#C[CH]C + [C]#N", "bond_dissociation_enthalpy_kj_per_mol": 439}
{"bond": "C-H", "radicals_formed": "[CH2]C#CC(C)C#N + hydrogen atom ([H])", "bond_dissociation_enthalpy_kj_per_mol": 384}
{"bond": "C-H", "radicals_formed": "CC#C[C](C)C#N + hydrogen atom ([H])", "bond_dissociation_enthalpy_kj_per_mol": 339}
{"bond": "C-H", "radicals_formed": "[CH2]C(C#N)C#CC + hydrogen atom ([H])", "bond_dissociation_enthalpy_kj_per_mol": 436}

N#CNNc1cnno1

{"bond": "C-N", "radicals_formed": "[C]#N + [NH]Nc1cnno1", "bond_dissociation_enthalpy_kj_per_mol": 376}
{"bond": "N-N", "radicals_formed": "N#C[NH] + [NH]c1cnno1", "bond_dissociation_enthalpy_kj_per_mol": 157}
{"bond": "N-H", "radicals_formed": "N#C[N]Nc1cnno1 + hydrogen atom ([H])", "bond_dissociation_enthalpy_kj_per_mol": 321}
{"bond": "N-H", "radicals_formed": "N#CN[N]c1cnno1 + hydrogen atom ([H])", "bond_dissociation_enthalpy_kj_per_mol": 319}
{"bond": "C-H", "radicals_formed": "N#CNNc1[c]nno1 + hydrogen atom ([H])", "bond_dissociation_enthalpy_kj_per_mol": 515}

ON1CCCC1

{"bond": "N-O", "radicals_formed": "hydroxyl radical ([OH]) + C1CC[N]C1", "bond_dissociation_enthalpy_kj_per_mol": 249}
{"bond": "O-H", "radicals_formed": "[O]N1CCCC1 + hydrogen atom ([H])", "bond_dissociation_enthalpy_kj_per_mol": 305}
{"bond": "C-H", "radicals_formed": "ON1[CH]CCC1 + hydrogen atom ([H])", "bond_dissociation_enthalpy_kj_per_mol": 390}
{"bond": "C-H", "radicals_formed": "ON1C[CH]CC1 + hydrogen atom ([H])", "bond_dissociation_enthalpy_kj_per_mol": 409}